Deprotonation enthalpies of CC(C)(C=O)CC(N)=O, computed (gas phase, 298.15 K, ±0.5 kcal/mol)

{"ion_formed": "CC(C)(C=O)CC([NH-])=O", "atom": "N", "deprotonation_enthalpy_kcal_per_mol": 354.0}
{"ion_formed": "CC(C)(C=O)[CH-]C(N)=O", "atom": "C", "deprotonation_enthalpy_kcal_per_mol": 364.1}